Electron affinities of radicals (calculated, isolated molecules, 298.15 K, ±0.4 kcal/mol)

| radical | anion | electron affinity (kcal/mol) |
| --- | --- | --- |
| [CH2]S(=O)C=C=CCF | [CH2-]S(=O)C=C=CCF | 48.0 |
| CSC=C=C[O] | CSC=C=C[O-] | 52.3 |